Calculated electron affinities of radicals (isolated molecules, 298.15 K, from a machine-learned potential, ±0.5 kcal/mol)

radical: anion; electron affinity (kcal/mol)
[NH]c1n[nH]c(C(=O)F)n1: [NH-]c1n[nH]c(C(=O)F)n1; 54.2
NC1=N[N]C(C(=O)F)=N1: Nc1n[n-]c(C(=O)F)n1; 80.2
[CH2]C(=O)c1cccc(NCN)c1: [CH2-]C(=O)c1cccc(NCN)c1; 49.1
CC(=O)c1cccc([N]CN)c1: CC(=O)c1cccc([N-]CN)c1; 47.8
CC(=O)c1cccc(NC[NH])c1: CC(=O)c1cccc(NC[NH-])c1; 36.5
[C]#CCC=[O+][O-]: [C-]#CCC=[O+][O-]; 81.1
C#C[CH]C=[O+][O-]: C#C[CH-]C=[O+][O-]; 52.1
C[N]C1COC1S(=O)(=O)Nc1cc(O)ccc1CO: C[N-]C1COC1S(=O)(=O)Nc1cc(O)ccc1CO; 37.4
CNC1CO[C]1S(=O)(=O)Nc1cc(O)ccc1CO: CNC1CO[C-]1S(=O)(=O)Nc1cc(O)ccc1CO; 47.3
CNC1COC1S(=O)(=O)[N]c1cc(O)ccc1CO: CNC1COC1S(=O)(=O)[N-]c1cc(O)ccc1CO; 77.9
CNC1COC1S(=O)(=O)Nc1cc([O])ccc1CO: CNC1COC1S(=O)(=O)Nc1cc([O-])ccc1CO; 62.9
[O]c1cnccc1S: [O-]c1cnccc1S; 63.9
Oc1cnccc1[S]: Oc1cnccc1[S-]; 71.0
O=C[CH]NC(=O)C[SiH3]: O=C[CH-]NC(=O)C[SiH3]; 45.5
O=CC[N]C(=O)C[SiH3]: O=CC[N-]C(=O)C[SiH3]; 76.4
O=CCNC(=O)[CH][SiH3]: O=CCNC(=O)[CH-][SiH3]; 54.9
CC#C[CH]C(=O)C(O)F: CC#C[CH-]C(=O)C(O)F; 58.5
CC#CCC(=O)[C](O)F: CC#CCC(=O)[C-](O)F; 35.7
CC#CCC(=O)C([O])F: CC#CCC(=O)C([O-])F; 75.2
[NH]CC1CCCSC1: [NH-]CC1CCCSC1; 22.4
COC(=O)[CH]OCF: COC(=O)[CH-]OCF; 39.1
[NH]C(=O)C#CCC(N)=O: [NH-]C(=O)C#CCC(N)=O; 83.0
NC(=O)C#C[CH]C(N)=O: NC(=O)C#C[CH-]C(N)=O; 58.9
[NH]C(=O)CC#CC(N)=O: [NH-]C(=O)CC#CC(N)=O; 82.1
C=CC[N]C(=O)OCC(C)=O: C=CC[N-]C(=O)OCC(C)=O; 72.1
C=CCNC(=O)O[CH]C(C)=O: C=CCNC(=O)O[CH-]C(C)=O; 41.1
[CH2]C(=O)COC(=O)NCC=C: C=CCNC(=O)OCC([CH2-])=O; 51.9
[C]#Cc1ccc(Br)cc1: [C-]#Cc1ccc(Br)cc1; 78.3